Calculated geometry and vibrations of c1ccc(CCOC[C@@H]2CO2)cc1, C11H14O2 (gas phase, Å, at the energy minimum)

Vibrational wavenumbers, cm⁻¹: 16, 20, 57, 89, 104, 166, 221, 264, 285, 351, 390, 411, 420, 499, 542, 601, 629, 710, 765, 784, 792, 847, 858, 870, 923, 946, 982, 986, 1003, 1009, 1021, 1037, 1051, 1079, 1102, 1112, 1148, 1160, 1168, 1172, 1193, 1199, 1225, 1234, 1276, 1284, 1314, 1335, 1363, 1371, 1375, 1427, 1462, 1482, 1483, 1488, 1524, 1534, 1535, 1633, 1654, 2996, 2999, 3046, 3058, 3091, 3099, 3112, 3143, 3165, 3178, 3188, 3195, 3206, 3207
Zero-point energy: 143.9 kcal/mol
Entropy at 298.15 K (vibrations below 60 cm^-1 counted as 60): 461.4 J/(mol K)
Rotational constants (GHz): 1.398, 0.415, 0.390

27
c1ccc(CCOC[C@@H]2CO2)cc1 C11H14O2
C -1.1129 0.4532 -1.1276
H -0.7051 2.5301 -0.8734
H -1.8118 0.5707 -1.9636
C 1.3052 1.1171 3.2584
C -0.1308 -3.4592 -2.1309
H 2.9403 1.8465 2.0740
H -0.5137 0.4416 4.1775
H 0.8394 -2.1722 -0.6363
H 1.3010 -0.8956 -2.8509
C 1.1085 1.8203 0.9607
C -0.0540 0.8256 3.2774
O -1.0770 -2.7333 -1.3452
O 0.1960 0.2473 -1.6322
H 0.2306 -4.3753 -1.6835
H -1.8854 0.8076 2.1605
C 0.2304 -2.1759 -1.5340
H -0.4470 -0.9938 -3.1629
C -0.8262 1.0330 2.1392
C -1.0892 1.7058 -0.2713
H -1.4382 -0.4050 -0.5334
C 0.3191 -0.9401 -2.3795
H -2.1172 1.9477 0.0040
C -0.2559 1.5320 0.9687
H -0.3589 -3.5036 -3.1889
C 1.8842 1.6163 2.0964
H 1.5618 2.1982 0.0544
H 1.9069 0.9610 4.1424